**Calculated conformers (gas phase, atoms numbered as in the SMILES, hydrogens last, from a machine-learned potential, ±0.1 kcal/mol)**

C=C/C=C(\B(O)O)C(=O)CCO:

conformer: shape | relative energy (kcal/mol)
1: C1-C2-C3-C4 -180°; C3-C4-B5-O6 180°; C4-B5-O6-H17 0°; C4-B5-O7-H18 180°; C3-C4-C8-O9 -179°; hydrogen bond O6-H···O9 1.79 Å; hydrogen bond O12-H···O9 2.17 Å | 0.00
2: C1-C2-C3-C4 180°; C3-C4-B5-O6 -178°; C4-B5-O6-H17 0°; C4-B5-O7-H18 180°; C3-C4-C8-O9 178°; hydrogen bond O6-H···O9 1.79 Å | 2.93
3: C1-C2-C3-C4 -180°; C3-C4-B5-O6 -149°; C4-B5-O6-H17 0°; C4-B5-O7-H18 -178°; C3-C4-C8-O9 25°; hydrogen bond O6-H···O12 1.81 Å | 4.18

CCOc1nc2ccc(CO)cc2o1:

1: C1-C2-O3-C4 -178°; C2-O3-C4-N5 -1°; C8-C9-C10-O11 -125°; C9-C10-O11-H24 54° | 0.00
2: C1-C2-O3-C4 -81°; C2-O3-C4-N5 -2°; C8-C9-C10-O11 -123°; C9-C10-O11-H24 54° | 0.18
3: C1-C2-O3-C4 179°; C2-O3-C4-N5 0°; C8-C9-C10-O11 166°; C9-C10-O11-H24 175° | 0.94
4: C1-C2-O3-C4 -79°; C2-O3-C4-N5 -2°; C8-C9-C10-O11 -165°; C9-C10-O11-H24 -175° | 1.12
5: C1-C2-O3-C4 -180°; C2-O3-C4-N5 0°; C8-C9-C10-O11 -35°; C9-C10-O11-H24 173° | 1.41

c1cc(CCc2ccsc2)c2ncoc2c1:

1: C2-C3-C4-C5 106°; C3-C4-C5-C6 -61°; C4-C5-C6-C7 -73° | 0.00
2: C2-C3-C4-C5 -100°; C3-C4-C5-C6 62°; C4-C5-C6-C7 77° | 0.02
3: C2-C3-C4-C5 -105°; C3-C4-C5-C6 60°; C4-C5-C6-C7 -85° | 0.22
4: C2-C3-C4-C5 101°; C3-C4-C5-C6 175°; C4-C5-C6-C7 -72° | 0.67

C=C(C)/C=C/C#N:

1: C1-C2-C4-C5 180° | 0.00
2: C1-C2-C4-C5 -36° | 3.22

C=CCOc1ccncn1:

1: C1-C2-C3-O4 -124°; C2-C3-O4-C5 -178°; C3-O4-C5-C6 -179° | 0.00
2: C1-C2-C3-O4 0°; C2-C3-O4-C5 180°; C3-O4-C5-C6 180° | 0.01
3: C1-C2-C3-O4 -117°; C2-C3-O4-C5 -80°; C3-O4-C5-C6 -179° | 0.04
4: C1-C2-C3-O4 0°; C2-C3-O4-C5 -85°; C3-O4-C5-C6 177° | 0.29
5: C1-C2-C3-O4 -120°; C2-C3-O4-C5 83°; C3-O4-C5-C6 -174° | 0.36

C=C[C@H](O/C=C/c1ccc(OC)cc1)[C@H]1CO1:

1: C1-C2-C3-O4 -2°; C2-C3-O4-C5 164°; C3-O4-C5-C6 151°; C5-C6-C7-C8 -21°; C9-C10-O11-C12 -179° | 0.00
2: C1-C2-C3-O4 -131°; C2-C3-O4-C5 158°; C3-O4-C5-C6 -173°; C5-C6-C7-C8 -158°; C9-C10-O11-C12 1° | 0.13
3: C1-C2-C3-O4 -2°; C2-C3-O4-C5 162°; C3-O4-C5-C6 163°; C5-C6-C7-C8 -165°; C9-C10-O11-C12 1° | 0.24
4: C1-C2-C3-O4 -126°; C2-C3-O4-C5 68°; C3-O4-C5-C6 166°; C5-C6-C7-C8 -19°; C9-C10-O11-C12 -180° | 0.42
5: C1-C2-C3-O4 -128°; C2-C3-O4-C5 68°; C3-O4-C5-C6 168°; C5-C6-C7-C8 -23°; C9-C10-O11-C12 1° | 0.56